# Geometry of Cc1ccc([C@@H](Cl)CC(C)(C)C)cc1, C13H19Cl, calculated (isolated molecules, Å, at the energy minimum)

33
C13H19Cl
C -0.771 1.522 -1.248
C -0.447 -1.953 2.035
H 1.086 -0.562 -0.501
H 1.026 0.717 3.480
H -0.792 -1.226 -2.060
C -0.243 0.796 1.761
C 0.425 0.144 2.785
H 1.539 1.127 -3.752
C -1.017 0.076 0.851
H 0.469 -1.878 4.983
C -0.461 -0.471 -2.774
H 0.228 -0.956 -3.467
H -1.728 -1.874 0.315
H -1.328 -0.132 -3.343
C 1.051 -1.937 4.062
H 1.283 2.502 -2.674
H 2.138 -0.296 -1.891
C 0.339 -1.243 2.936
H 1.893 0.991 -0.707
H -0.533 -3.028 2.135
Cl -2.916 1.932 0.332
H 0.009 2.011 -3.795
H -0.230 2.278 -0.675
C 0.798 1.642 -3.139
C 1.401 0.174 -1.238
C -1.691 0.756 -0.303
H -2.282 0.030 -0.856
H 1.210 -2.989 3.837
C -1.124 -1.301 1.008
C 0.234 0.697 -2.076
H -1.418 2.061 -1.945
H 2.019 -1.477 4.256
H -0.168 1.871 1.667

Rotational constants (GHz): 0.810, 0.407, 0.322